Bond strengths, computed (isolated molecules, 298.15 K, some bonds left out, from a machine-learned potential, ±0.5 kcal/mol)

CSC1CC(CO)CO1:

{"bond": "O-H", "radicals_formed": "CSC1CC(C[O])CO1 + [H]", "bond_dissociation_enthalpy_kcal_per_mol": 105.7}
{"bond": "C-H", "radicals_formed": "CSC1C[C](CO)CO1 + [H]", "bond_dissociation_enthalpy_kcal_per_mol": 98.8}
{"bond": "C-H", "radicals_formed": "CSC1[CH]C(CO)CO1 + [H]", "bond_dissociation_enthalpy_kcal_per_mol": 98.7}
{"bond": "C-H", "radicals_formed": "CSC1CC(CO)[CH]O1 + [H]", "bond_dissociation_enthalpy_kcal_per_mol": 95.8}
{"bond": "C-O", "radicals_formed": "[CH2]C1COC(SC)C1 + [OH]", "bond_dissociation_enthalpy_kcal_per_mol": 95.7}
{"bond": "C-H", "radicals_formed": "CSC1CC([CH]O)CO1 + [H]", "bond_dissociation_enthalpy_kcal_per_mol": 95.1}
{"bond": "C-H", "radicals_formed": "[CH2]SC1CC(CO)CO1 + [H]", "bond_dissociation_enthalpy_kcal_per_mol": 94.8}
{"bond": "C-H", "radicals_formed": "CS[C]1CC(CO)CO1 + [H]", "bond_dissociation_enthalpy_kcal_per_mol": 92.8}
{"bond": "C-C", "radicals_formed": "CSC1C[CH]CO1 + [CH2]O", "bond_dissociation_enthalpy_kcal_per_mol": 85.9}
{"bond": "C-S", "radicals_formed": "[CH3] + OCC1COC([S])C1", "bond_dissociation_enthalpy_kcal_per_mol": 75.3}
{"bond": "C-S", "radicals_formed": "C[S] + OCC1C[CH]OC1", "bond_dissociation_enthalpy_kcal_per_mol": 71.3}

CC(C)c1cccc(C(=O)OCC(=O)O)c1:

{"bond": "C-H", "radicals_formed": "CC(C)c1cc[c]c(C(=O)OCC(=O)O)c1 + [H]", "bond_dissociation_enthalpy_kcal_per_mol": 114.0}
{"bond": "C-H", "radicals_formed": "CC(C)c1[c]c(C(=O)OCC(=O)O)ccc1 + [H]", "bond_dissociation_enthalpy_kcal_per_mol": 113.0}
{"bond": "C-H", "radicals_formed": "CC(C)c1c[c]cc(C(=O)OCC(=O)O)c1 + [H]", "bond_dissociation_enthalpy_kcal_per_mol": 112.8}
{"bond": "C-H", "radicals_formed": "CC(C)c1[c]ccc(C(=O)OCC(=O)O)c1 + [H]", "bond_dissociation_enthalpy_kcal_per_mol": 112.1}
{"bond": "O-H", "radicals_formed": "CC(C)c1cccc(C(=O)OCC([O])=O)c1 + [H]", "bond_dissociation_enthalpy_kcal_per_mol": 111.1}
{"bond": "C-C", "radicals_formed": "CC(C)c1c[c]ccc1 + O=[C]OCC(=O)O", "bond_dissociation_enthalpy_kcal_per_mol": 109.3}
{"bond": "C-O", "radicals_formed": "CC(C)c1cccc(C(=O)OC[C]=O)c1 + [OH]", "bond_dissociation_enthalpy_kcal_per_mol": 109.1}
{"bond": "C-H", "radicals_formed": "[CH2]C(C)c1cccc(C(=O)OCC(=O)O)c1 + [H]", "bond_dissociation_enthalpy_kcal_per_mol": 101.7}
{"bond": "C-C", "radicals_formed": "C[CH]C + O=C(O)COC(=O)c1c[c]ccc1", "bond_dissociation_enthalpy_kcal_per_mol": 101.4}
{"bond": "C-O", "radicals_formed": "CC(C)c1cccc([C]=O)c1 + [O]CC(=O)O", "bond_dissociation_enthalpy_kcal_per_mol": 101.1}
{"bond": "C-H", "radicals_formed": "CC(C)c1cccc(C(=O)O[CH]C(=O)O)c1 + [H]", "bond_dissociation_enthalpy_kcal_per_mol": 91.8}
{"bond": "C-C", "radicals_formed": "[CH2]OC(=O)c1cccc(C(C)C)c1 + O=[C]O", "bond_dissociation_enthalpy_kcal_per_mol": 89.3}
{"bond": "C-H", "radicals_formed": "C[C](C)c1cccc(C(=O)OCC(=O)O)c1 + [H]", "bond_dissociation_enthalpy_kcal_per_mol": 87.1}
{"bond": "C-O", "radicals_formed": "CC(C)c1cccc(C([O])=O)c1 + [CH2]C(=O)O", "bond_dissociation_enthalpy_kcal_per_mol": 82.3}
{"bond": "C-C", "radicals_formed": "[CH3] + C[CH]c1cccc(C(=O)OCC(=O)O)c1", "bond_dissociation_enthalpy_kcal_per_mol": 76.9}

COCOC(=O)C(N)CN:

{"bond": "N-H", "radicals_formed": "COCOC(=O)C([NH])CN + [H]", "bond_dissociation_enthalpy_kcal_per_mol": 101.4}
{"bond": "N-H", "radicals_formed": "COCOC(=O)C(N)C[NH] + [H]", "bond_dissociation_enthalpy_kcal_per_mol": 100.5}
{"bond": "C-H", "radicals_formed": "[CH2]OCOC(=O)C(N)CN + [H]", "bond_dissociation_enthalpy_kcal_per_mol": 98.1}
{"bond": "C-H", "radicals_formed": "CO[CH]OC(=O)C(N)CN + [H]", "bond_dissociation_enthalpy_kcal_per_mol": 98.0}
{"bond": "C-O", "radicals_formed": "COC[O] + NCC(N)[C]=O", "bond_dissociation_enthalpy_kcal_per_mol": 95.3}
{"bond": "C-H", "radicals_formed": "COCOC(=O)C(N)[CH]N + [H]", "bond_dissociation_enthalpy_kcal_per_mol": 91.8}
{"bond": "C-O", "radicals_formed": "C[O] + [CH2]OC(=O)C(N)CN", "bond_dissociation_enthalpy_kcal_per_mol": 88.7}
{"bond": "C-N", "radicals_formed": "[CH2]C(N)C(=O)OCOC + [NH2]", "bond_dissociation_enthalpy_kcal_per_mol": 87.5}
{"bond": "C-C", "radicals_formed": "COCO[C]=O + N[CH]CN", "bond_dissociation_enthalpy_kcal_per_mol": 84.0}
{"bond": "C-O", "radicals_formed": "[CH3] + NCC(N)C(=O)OC[O]", "bond_dissociation_enthalpy_kcal_per_mol": 82.4}
{"bond": "C-N", "radicals_formed": "COCOC(=O)[CH]CN + [NH2]", "bond_dissociation_enthalpy_kcal_per_mol": 82.3}
{"bond": "C-H", "radicals_formed": "COCOC(=O)[C](N)CN + [H]", "bond_dissociation_enthalpy_kcal_per_mol": 77.8}
{"bond": "C-C", "radicals_formed": "COCOC(=O)[CH]N + [CH2]N", "bond_dissociation_enthalpy_kcal_per_mol": 64.7}

O=[N+]([O-])c1ccc(Br)s1:

{"bond": "C-H", "radicals_formed": "O=[N+]([O-])c1[c]cc(Br)s1 + [H]", "bond_dissociation_enthalpy_kcal_per_mol": 118.3}
{"bond": "C-H", "radicals_formed": "O=[N+]([O-])c1c[c]c(Br)s1 + [H]", "bond_dissociation_enthalpy_kcal_per_mol": 117.4}
{"bond": "C-Br", "radicals_formed": "O=[N+]([O-])c1cc[c]s1 + [Br]", "bond_dissociation_enthalpy_kcal_per_mol": 83.0}
{"bond": "C-N", "radicals_formed": "O=[N+][O-] + Brc1cc[c]s1", "bond_dissociation_enthalpy_kcal_per_mol": 73.8}

NC(=O)C1CCCC(O)O1:

{"bond": "N-H", "radicals_formed": "[NH]C(=O)C1CCCC(O)O1 + [H]", "bond_dissociation_enthalpy_kcal_per_mol": 116.5}
{"bond": "O-H", "radicals_formed": "NC(=O)C1CCCC([O])O1 + [H]", "bond_dissociation_enthalpy_kcal_per_mol": 105.8}
{"bond": "C-N", "radicals_formed": "[NH2] + O=[C]C1CCCC(O)O1", "bond_dissociation_enthalpy_kcal_per_mol": 102.0}
{"bond": "C-H", "radicals_formed": "NC(=O)C1CC[CH]C(O)O1 + [H]", "bond_dissociation_enthalpy_kcal_per_mol": 101.3}
{"bond": "C-H", "radicals_formed": "NC(=O)C1[CH]CCC(O)O1 + [H]", "bond_dissociation_enthalpy_kcal_per_mol": 100.4}
{"bond": "C-O", "radicals_formed": "NC(=O)C1CCC[CH]O1 + [OH]", "bond_dissociation_enthalpy_kcal_per_mol": 99.9}
{"bond": "C-H", "radicals_formed": "NC(=O)C1C[CH]CC(O)O1 + [H]", "bond_dissociation_enthalpy_kcal_per_mol": 99.9}
{"bond": "C-H", "radicals_formed": "NC(=O)C1CCC[C](O)O1 + [H]", "bond_dissociation_enthalpy_kcal_per_mol": 95.0}
{"bond": "C-H", "radicals_formed": "NC(=O)[C]1CCCC(O)O1 + [H]", "bond_dissociation_enthalpy_kcal_per_mol": 89.4}
{"bond": "C-C", "radicals_formed": "N[C]=O + OC1CCC[CH]O1", "bond_dissociation_enthalpy_kcal_per_mol": 86.7}

CC(=O)Nc1cc(Cl)ccn1:

{"bond": "C-H", "radicals_formed": "CC(=O)Nc1cc(Cl)[c]cn1 + [H]", "bond_dissociation_enthalpy_kcal_per_mol": 116.1}
{"bond": "C-H", "radicals_formed": "CC(=O)Nc1[c]c(Cl)ccn1 + [H]", "bond_dissociation_enthalpy_kcal_per_mol": 115.6}
{"bond": "C-N", "radicals_formed": "CC([NH])=O + Clc1c[c]ncc1", "bond_dissociation_enthalpy_kcal_per_mol": 111.1}
{"bond": "C-H", "radicals_formed": "CC(=O)Nc1cc(Cl)c[c]n1 + [H]", "bond_dissociation_enthalpy_kcal_per_mol": 108.3}
{"bond": "N-H", "radicals_formed": "CC(=O)[N]c1cc(Cl)ccn1 + [H]", "bond_dissociation_enthalpy_kcal_per_mol": 103.2}
{"bond": "C-H", "radicals_formed": "[CH2]C(=O)Nc1cc(Cl)ccn1 + [H]", "bond_dissociation_enthalpy_kcal_per_mol": 98.0}
{"bond": "C-Cl", "radicals_formed": "CC(=O)Nc1c[c]ccn1 + [Cl]", "bond_dissociation_enthalpy_kcal_per_mol": 96.3}
{"bond": "C-C", "radicals_formed": "[CH3] + O=[C]Nc1cc(Cl)ccn1", "bond_dissociation_enthalpy_kcal_per_mol": 89.0}
{"bond": "C-N", "radicals_formed": "C[C]=O + [NH]c1cc(Cl)ccn1", "bond_dissociation_enthalpy_kcal_per_mol": 88.0}

CC(=O)n1cncn1:

{"bond": "C-H", "radicals_formed": "CC(=O)n1[c]ncn1 + [H]", "bond_dissociation_enthalpy_kcal_per_mol": 119.6}
{"bond": "C-H", "radicals_formed": "CC(=O)n1cn[c]n1 + [H]", "bond_dissociation_enthalpy_kcal_per_mol": 118.8}
{"bond": "C-H", "radicals_formed": "[CH2]C(=O)n1cncn1 + [H]", "bond_dissociation_enthalpy_kcal_per_mol": 97.5}
{"bond": "C-N", "radicals_formed": "C[C]=O + C1=NC=N[N]1", "bond_dissociation_enthalpy_kcal_per_mol": 97.4}
{"bond": "C-C", "radicals_formed": "[CH3] + O=[C]n1cncn1", "bond_dissociation_enthalpy_kcal_per_mol": 94.9}

CC#CCCBr:

{"bond": "C-C", "radicals_formed": "[CH3] + [C]#CCCBr", "bond_dissociation_enthalpy_kcal_per_mol": 125.9}
{"bond": "C-C", "radicals_formed": "[C]#CC + [CH2]CBr", "bond_dissociation_enthalpy_kcal_per_mol": 121.9}
{"bond": "C-H", "radicals_formed": "CC#CC[CH]Br + [H]", "bond_dissociation_enthalpy_kcal_per_mol": 99.8}
{"bond": "C-H", "radicals_formed": "[CH2]C#CCCBr + [H]", "bond_dissociation_enthalpy_kcal_per_mol": 91.2}
{"bond": "C-H", "radicals_formed": "CC#C[CH]CBr + [H]", "bond_dissociation_enthalpy_kcal_per_mol": 87.7}
{"bond": "C-C", "radicals_formed": "[CH2]C#CC + [CH2]Br", "bond_dissociation_enthalpy_kcal_per_mol": 78.2}
{"bond": "C-Br", "radicals_formed": "[CH2]CC#CC + [Br]", "bond_dissociation_enthalpy_kcal_per_mol": 71.8}